Calculated reaction enthalpies from bond strengths (isolated molecules, 298.15 K, bond dissociation enthalpies in kcal/mol, ±0.5 kcal/mol)

N#Cc1ccc(CS(=O)(=O)O)cc1 + hydrogen chloride (Cl) -> N#Cc1ccc(Cl)cc1 + CS(=O)(=O)O
Broken: C-C in N#Cc1ccc(CS(=O)(=O)O)cc1 105.9, Cl-H in hydrogen chloride (Cl) 103.0
Formed: C-Cl in N#Cc1ccc(Cl)cc1 96.6, C-H in CS(=O)(=O)O 104.8
ΔH = 208.9 - 201.4 = 7.5 kcal/mol

NC(=O)CS(=O)(=O)O + ammonia (N) -> NCS(=O)(=O)O + formamide (NC=O)
Broken: C-C in NC(=O)CS(=O)(=O)O 91.7, N-H in ammonia (N) 107.2
Formed: C-N in NCS(=O)(=O)O 90.2, C-H in formamide (NC=O) 93.8
ΔH = 198.9 - 184.0 = 14.9 kcal/mol

NCS(=O)(=O)O + chloromethane (CCl) -> methane (C) + NC(Cl)S(=O)(=O)O
Broken: H-C in NCS(=O)(=O)O 91.0, C-Cl in chloromethane (CCl) 83.6
Formed: H-C in methane (C) 104.7, C-Cl in NC(Cl)S(=O)(=O)O 73.2
ΔH = 174.6 - 177.9 = -3.3 kcal/mol